Computed conformers (isolated molecules, atoms numbered as in the SMILES, hydrogens last, ±0.004 eV)

O=S(=O)(Nc1ccc[nH]1)[C@@H]1CCSC1:

conformer	shape	energy above the lowest (eV)
1	O1-S2-N4-C5 57°; S2-N4-C5-C6 117°; O1-S2-C10-C11 -177°	0.000
2	O1-S2-N4-C5 58°; S2-N4-C5-C6 119°; O1-S2-C10-C11 -177°	0.001
3	O1-S2-N4-C5 -161°; S2-N4-C5-C6 -135°; O1-S2-C10-C11 -176°; hydrogen bond N9-H···O3 2.24 Å	0.028
4	O1-S2-N4-C5 56°; S2-N4-C5-C6 117°; O1-S2-C10-C11 180°	0.061
5	O1-S2-N4-C5 37°; S2-N4-C5-C6 127°; O1-S2-C10-C11 175°	0.074

C=C[C@@H]1C[C@@H](C(C)=O)C(=O)O1:

conformer	shape	energy above the lowest (eV)
1	C1-C2-C3-C4 -118°; C4-C5-C6-C7 -171°	0.000
2	C1-C2-C3-C4 114°; C4-C5-C6-C7 -170°	0.017

C=C[C@@H]1C[C@H](C(C)=O)C(=O)O1:

conformer	shape	energy above the lowest (eV)
1	C1-C2-C3-C4 -120°; C4-C5-C6-C7 169°	0.000
2	C1-C2-C3-C4 118°; C4-C5-C6-C7 -166°	0.014
3	C1-C2-C3-C4 115°; C4-C5-C6-C7 170°	0.021
4	C1-C2-C3-C4 -12°; C4-C5-C6-C7 -162°	0.066